Relaxed molecules: computed positions (bohr); atoms in no particular order

H1: at (-5.775, 3.071, 2.537)
C2: at (-5.523, 1.031, 2.468)
H3: at (2.329, 2.479, 1.588)
C4: at (0.525, -0.899, -2.047)
C5: at (3.710, 1.659, 0.303)
H6: at (0.626, 0.335, -3.700)
H7: at (-5.246, 0.344, 4.384)
O8: at (1.329, -5.091, -2.729)
C9: at (3.026, -0.929, -0.642)
H10: at (2.920, -2.211, 0.964)
H11: at (4.533, -1.579, -1.882)
H12: at (-7.246, 0.192, 1.722)
C13: at (-3.375, 0.372, 0.872)
C14: at (-1.616, -0.158, -0.477)
F15: at (5.972, 1.567, 1.510)
N16: at (-0.172, -3.457, -3.186)
F17: at (3.985, 3.274, -1.685)

SMILES: CC#C[C@@H](CC(F)F)N=O

---

C1: at (-0.425, 1.919, 0.189)
C2: at (6.292, 2.060, -2.525)
C3: at (-3.452, -0.614, 2.370)
H4: at (3.744, -1.743, -2.842)
H5: at (1.695, -0.095, -4.884)
H6: at (0.440, 3.728, -0.189)
F7: at (7.732, 4.107, -2.319)
C8: at (0.452, -0.221, -1.068)
N9: at (-5.520, -0.826, 4.205)
C10: at (-2.618, -2.780, 1.153)
C11: at (-2.390, 1.735, 1.921)
N12: at (3.961, 2.270, -2.786)
O13: at (-6.257, 1.116, 5.215)
O14: at (-6.381, -2.930, 4.610)
H15: at (7.411, 0.338, -2.435)
H16: at (-3.492, -4.572, 1.569)
C17: at (2.540, -0.066, -3.003)
H18: at (-3.096, 3.368, 2.913)
C19: at (-0.657, -2.562, -0.569)
H20: at (0.025, -4.232, -1.529)

SMILES: O=[N+]([O-])c1ccc(C/N=C/F)cc1